Calculated enthalpies of isomers (gas phase, 298.15 K):

C8H16N2 (±0.8 kJ/mol):

| isomer | ΔH relative to the lowest isomer listed (kJ/mol) |
| --- | --- |
| C=C/C=C/N(C)CN(C)C | 0 |
| C=C/C=C\N(C)CN(C)C | 18 |

C4H7NO4Si (±1.9 kJ/mol):

| isomer | ΔH relative to the lowest isomer listed (kJ/mol) |
| --- | --- |
| O=C(O)CC(=O)O/N=C\[SiH3] | 0 |
| O=C1OC[C@H]([SiH3])[C@@H]1[N+](=O)[O-] | 152 |
| O=C(/C=C(\O)[N+](=O)[O-])C[SiH3] | 181 |
| O=C(/C=C(\O)[SiH3])C[N+](=O)[O-] | 195 |
| O=C(/C=C/[N+](=O)[O-])OC[SiH3] | 218 |
| O=C([SiH3])/C=C/[C@H](O)[N+](=O)[O-] | 256 |

C5H7BrN2O2 (±1.9 kJ/mol):

| isomer | ΔH relative to the lowest isomer listed (kJ/mol) |
| --- | --- |
| NC(=O)N1C[C@H](Br)CC1=O | 0 |
| CC(=O)N[C@H]1C(=O)N[C@H]1Br | 124 |

C10H10N2O2 (±3 kJ/mol):

| isomer | ΔH relative to the lowest isomer listed (kJ/mol) |
| --- | --- |
| COC(=O)c1ccc2nc(C)[nH]c2c1 | 0 |
| CC(=O)Nc1cc2cccc(O)c2[nH]1 | 11 |
| CC(=O)Oc1cccc2cc(N)[nH]c12 | 35 |
| N#C[C@](N)(Cc1ccccc1)C(=O)O | 66 |
| O=C(CCO)c1n[nH]c2ccccc12 | 115 |
| OCc1cc(Oc2ccccc2)[nH]n1 | 198 |
| N#C[C@](N)(C=O)COc1ccccc1 | 201 |
| COC(=O)Cc1cccc(C=[N+]=[N-])c1 | 213 |
| COc1c(CO)ccc2nnccc12 | 248 |
| CC(C)c1cc(C#N)cc([N+](=O)[O-])c1 | 347 |
| C#CCNC(=O)NOc1ccccc1 | 377 |
| O=[N+]([O-])c1ccc(N2C=CCC2)cc1 | 399 |

C10H16OS (±2 kJ/mol):

| isomer | ΔH relative to the lowest isomer listed (kJ/mol) |
| --- | --- |
| C1C[C@H]2[C@@H]3CCSC[C@H]3O[C@H]2C1 | 0 |
| C1CC[C@]23CCO[C@H]2CS[C@@H]3C1 | 3 |
| C1C[C@H]2SCC[C@@H]3CCO[C@@]32C1 | 16 |
| CS[C@H]1C[C@H](C2CC2)CCC1=O | 76 |
| C=C/C=C(/SC)C(=O)C(C)(C)C | 108 |
| C=C[C@H](CC(C)=O)C[C@@H](S)C=C | 122 |
| CC#CCSC(=O)CC(C)(C)C | 130 |
| CC(C)[C@@H]1C=C[C@@H]([S@](C)=O)C=C1 | 143 |
| C=CC[C@H]1C=CCC[C@@H]1[S@](C)=O | 166 |
| S=C(CC1CC1)OCC1CCC1 | 206 |
| C=C[C@H](OC/C=C/SC)C(=C)C | 230 |
| C=C[C@H](S)OC/C=C/C1CCC1 | 246 |

C11H11BrO (±1 kJ/mol):

| isomer | ΔH relative to the lowest isomer listed (kJ/mol) |
| --- | --- |
| Cc1ccc([C@H](C=O)/C=C\Br)cc1 | 0 |
| Cc1ccc([C@H](C=O)/C=C/Br)cc1 | 4 |